## Calculated vibrations (gas phase, harmonic)

### CC(=O)COCOC(F)(F)F, C5H7F3O3

Vibrational wavenumbers, cm⁻¹: 24, 30, 40, 96, 160, 167, 174, 245, 341, 394, 442, 453, 498, 524, 561, 601, 643, 717, 809, 850, 884, 997, 1028, 1065, 1100, 1144, 1198, 1213, 1259, 1264, 1275, 1305, 1338, 1396, 1404, 1461, 1469, 1477, 1492, 1528, 1782, 3032, 3053, 3076, 3086, 3125, 3163, 3172
Zero-point energy: 338 kJ/mol
Entropy at 298.15 K (vibrations below 60 cm^-1 counted as 60): 443.0 J/(mol K)
Rotational constants (GHz): 2.259, 0.563, 0.538

### CC(=O)COCP(C)C, C6H13O2P

Vibrational wavenumbers, cm⁻¹: 18, 47, 81, 89, 130, 165, 184, 191, 199, 258, 261, 307, 361, 473, 516, 535, 681, 730, 746, 787, 818, 842, 882, 916, 948, 972, 996, 1060, 1099, 1156, 1251, 1264, 1269, 1314, 1318, 1332, 1394, 1401, 1464, 1466, 1471, 1472, 1476, 1479, 1484, 1500, 1781, 2981, 2993, 3024, 3036, 3037, 3043, 3049, 3120, 3126, 3127, 3130, 3130, 3168
Zero-point energy: 482 kJ/mol
Entropy at 298.15 K (vibrations below 60 cm^-1 counted as 60): 459.9 J/(mol K)
Rotational constants (GHz): 2.810, 0.603, 0.575

### CC(=O)COCS, C4H8O2S

Vibrational wavenumbers, cm⁻¹: 26, 59, 148, 159, 183, 266, 300, 410, 479, 497, 546, 695, 791, 826, 887, 987, 1020, 1085, 1099, 1143, 1255, 1272, 1301, 1350, 1394, 1402, 1468, 1476, 1483, 1492, 1780, 2709, 3010, 3036, 3053, 3061, 3125, 3152, 3171
Zero-point energy: 309 kJ/mol
Entropy at 298.15 K (vibrations below 60 cm^-1 counted as 60): 388.3 J/(mol K)
Rotational constants (GHz): 5.032, 0.937, 0.898

### CC(=O)COCS(C)(=O)=O, C5H10O4S

Vibrational wavenumbers, cm⁻¹: 68, 91, 115, 132, 144, 167, 204, 256, 269, 327, 362, 391, 432, 459, 466, 538, 616, 694, 799, 815, 883, 947, 956, 986, 1005, 1026, 1099, 1157, 1192, 1217, 1281, 1322, 1337, 1360, 1372, 1387, 1411, 1455, 1462, 1471, 1474, 1480, 1487, 1795, 3024, 3031, 3044, 3056, 3088, 3116, 3135, 3166, 3166, 3174
Zero-point energy: 412 kJ/mol
Entropy at 298.15 K (vibrations below 60 cm^-1 counted as 60): 436.3 J/(mol K)
Rotational constants (GHz): 2.019, 0.827, 0.776